One bond to hydrogen stretched or pressed: calculated positions (Å) and forces (eV/Å, ±0.009); atoms in the order of the SMILES, hydrogens last

molecule	bond	relaxed length (Å)	length (Å)	force on H, away from its neighbour (eV/Å)	energy above the relaxed shape (eV)
C[C@H]1C=CCC[C@@H]1C(=O)O	O10–H22	0.966	1.062	-3.457	0.186
C=C[C@H](Nc1ccccc1)C(=O)O	C3–H17	1.099	1.429	-3.987	0.905
C=C/C=C(/C(N)=O)C(=O)c1cccs1	C11–H21	1.079	1.295	-4.275	0.561
FC(F)[C@@H]1C=C[C@H](Br)C=C1	C5–H13	1.081	0.952	6.590	0.373
CC(=O)C[C@H]1C(=O)N[C@@H]1c1ccc([N+](=O)[O-])cc1	C18–H30	1.081	1.405	-4.825	1.051
COC(=O)/C=C/C=C/c1ccncc1	C1–H15	1.083	0.953	6.562	0.374
C[S@](=O)n1cccc1	C1–H9	1.088	1.196	-2.696	0.163

# C[C@H]1C=CCC[C@@H]1C(=O)O

atom x y z Fx Fy Fz
C1 0.330 0.155 2.277 -0.013 0.002 -0.022
C2 -0.034 0.605 0.865 0.027 -0.008 0.030
C3 1.068 1.448 0.283 -0.025 -0.015 -0.017
C4 1.521 1.341 -0.968 0.042 0.033 -0.012
C5 0.941 0.390 -1.972 0.004 -0.027 0.021
C6 -0.404 -0.156 -1.512 -0.015 0.007 0.008
C7 -0.326 -0.588 -0.041 0.014 0.017 -0.025
C8 -1.619 -1.259 0.336 -0.159 -0.196 0.011
O9 -2.555 -0.741 0.888 -0.038 0.083 0.034
O10 -1.646 -2.550 -0.063 -2.932 -1.205 0.757
H11 -0.479 -0.423 2.723 -0.002 -0.006 -0.002
H12 1.232 -0.459 2.262 0.004 -0.004 0.003
H13 0.520 1.015 2.918 0.004 0.006 0.006
H14 -0.946 1.205 0.929 -0.014 0.000 -0.005
H15 1.519 2.174 0.950 0.008 0.007 0.008
H16 2.343 1.971 -1.288 -0.025 -0.022 0.007
H17 0.825 0.895 -2.932 0.000 0.010 -0.017
H18 1.640 -0.434 -2.145 -0.003 0.006 0.001
H19 -1.167 0.621 -1.601 0.004 -0.003 0.001
H20 -0.710 -0.996 -2.134 0.001 0.001 -0.006
H21 0.473 -1.327 0.056 0.019 -0.007 0.001
H22 -2.608 -2.919 0.194 3.100 1.322 -0.783

# C=C[C@H](Nc1ccccc1)C(=O)O

atom x y z Fx Fy Fz
C1 2.686 0.193 -0.530 -0.038 -0.082 0.041
C2 1.848 1.047 -1.110 -0.387 0.290 0.123
C3 0.380 0.753 -1.330 -1.565 1.992 1.312
N4 -0.056 -0.507 -0.794 0.058 0.585 -0.095
C5 -0.565 -0.585 0.497 0.035 -0.030 0.152
C6 -0.249 0.358 1.478 0.015 0.020 0.008
C7 -0.761 0.226 2.766 -0.017 -0.017 -0.001
C8 -1.582 -0.842 3.101 0.008 0.013 -0.001
C9 -1.890 -1.788 2.125 -0.011 -0.009 0.016
C10 -1.391 -1.663 0.840 -0.001 -0.032 -0.033
C11 0.073 0.769 -2.816 -0.176 0.289 0.169
O12 -0.452 -0.129 -3.421 0.020 -0.025 0.044
O13 0.450 1.923 -3.387 0.023 -0.019 -0.024
H14 2.340 -0.771 -0.185 0.012 0.007 0.015
H15 3.725 0.448 -0.390 0.016 0.006 -0.024
H16 2.187 2.016 -1.453 -0.007 -0.018 -0.011
H17 -0.370 1.834 -0.773 2.075 -2.998 -1.614
H18 -0.543 -1.065 -1.478 -0.077 0.052 -0.041
H19 0.414 1.180 1.249 0.003 -0.016 -0.007
H20 -0.505 0.966 3.511 0.000 -0.007 -0.008
H21 -1.973 -0.941 4.103 0.006 0.002 -0.013
H22 -2.528 -2.627 2.367 0.001 0.006 -0.008
H23 -1.638 -2.400 0.086 -0.001 0.009 0.007
H24 0.224 1.855 -4.323 0.008 -0.016 -0.005

# C=C/C=C(/C(N)=O)C(=O)c1cccs1

atom x y z Fx Fy Fz
C1 -3.325 -0.125 -0.557 0.017 0.018 0.016
C2 -1.991 -0.041 -0.654 0.001 -0.018 -0.018
C3 -1.267 1.115 -0.164 -0.008 -0.023 -0.021
C4 0.064 1.318 -0.197 -0.003 0.012 -0.013
C5 0.555 2.663 0.274 0.000 0.016 0.012
N6 1.803 3.003 -0.127 -0.002 -0.016 -0.014
O7 -0.134 3.371 0.985 -0.002 -0.009 -0.003
C8 1.039 0.329 -0.743 -0.008 0.026 -0.012
O9 1.827 0.637 -1.629 0.014 -0.005 -0.006
C10 1.066 -1.011 -0.156 -0.130 0.150 0.113
C11 0.440 -1.477 0.978 -2.335 2.161 2.191
C12 0.762 -2.824 1.258 -0.101 0.030 0.116
C13 1.624 -3.349 0.329 -0.006 0.023 0.006
S14 2.059 -2.220 -0.871 -0.004 0.006 -0.012
H15 -3.863 -0.984 -0.930 -0.005 -0.004 -0.004
H16 -3.900 0.669 -0.099 0.001 -0.005 -0.006
H17 -1.436 -0.847 -1.118 -0.014 0.021 0.015
H18 -1.857 1.932 0.238 -0.005 0.022 0.004
H19 2.235 2.496 -0.881 0.006 0.001 0.002
H20 2.105 3.936 0.087 -0.002 0.008 0.008
H21 -0.345 -0.743 1.700 2.599 -2.410 -2.390
H22 0.381 -3.379 2.099 -0.004 -0.009 0.010
H23 2.026 -4.348 0.297 -0.010 0.007 0.008

# FC(F)[C@@H]1C=C[C@H](Br)C=C1

atom x y z Fx Fy Fz
F1 -1.672 1.950 -1.642 -0.003 0.003 0.003
C2 -1.515 0.649 -1.282 -0.011 0.021 0.026
F3 -1.959 -0.103 -2.323 0.003 -0.022 -0.006
C4 -0.047 0.359 -1.023 0.062 0.040 0.084
C5 0.137 -1.099 -0.731 1.502 4.068 4.656
C6 0.584 -1.561 0.437 0.024 0.139 0.076
C7 0.952 -0.669 1.565 0.003 -0.035 0.015
Br8 -0.311 -1.014 3.065 0.001 0.002 -0.002
C9 0.904 0.779 1.243 -0.013 -0.002 -0.041
C10 0.458 1.244 0.075 0.000 0.010 0.003
H11 -2.152 0.452 -0.419 0.010 -0.002 -0.017
H12 0.461 0.611 -1.960 -0.013 -0.002 0.004
H13 -0.090 -1.710 -1.425 -1.567 -4.222 -4.811
H14 0.691 -2.625 0.601 -0.004 -0.016 -0.007
H15 1.901 -0.952 2.012 0.003 0.003 0.005
H16 1.249 1.462 2.007 0.001 0.002 0.008
H17 0.441 2.309 -0.108 0.001 0.010 0.004

# CC(=O)C[C@H]1C(=O)N[C@@H]1c1ccc([N+](=O)[O-])cc1

atom x y z Fx Fy Fz
C1 -0.473 2.099 -3.855 0.032 0.000 -0.025
C2 -0.261 1.310 -2.593 0.002 -0.005 -0.002
O3 -0.890 1.526 -1.579 -0.022 -0.009 -0.025
C4 0.798 0.229 -2.640 -0.001 0.014 -0.001
C5 0.786 -0.668 -1.425 0.007 -0.007 0.018
C6 2.025 -1.570 -1.308 0.007 -0.014 -0.014
O7 2.535 -2.418 -1.990 -0.005 0.002 -0.001
N8 2.372 -0.996 -0.116 -0.025 0.010 0.014
C9 1.255 -0.049 -0.070 0.072 -0.015 -0.049
C10 0.323 -0.200 1.097 0.062 0.310 -0.198
C11 0.161 -1.434 1.727 -0.058 0.038 0.043
C12 -0.728 -1.580 2.783 -0.009 -0.026 0.016
C13 -1.448 -0.470 3.197 0.073 -0.046 -0.065
N14 -2.383 -0.611 4.318 -0.021 0.003 0.025
O15 -2.506 -1.720 4.818 0.010 0.001 -0.010
O16 -2.984 0.388 4.686 -0.001 0.011 -0.008
C17 -1.310 0.770 2.592 -0.025 0.324 -0.113
C18 -0.420 0.895 1.535 0.417 3.673 -1.841
H19 -0.871 1.443 -4.629 0.001 0.011 0.009
H20 0.479 2.486 -4.221 -0.017 -0.004 -0.003
H21 -1.164 2.915 -3.673 -0.005 0.001 0.002
H22 1.769 0.724 -2.744 0.002 0.004 0.005
H23 0.674 -0.364 -3.549 -0.003 -0.009 -0.010
H24 -0.154 -1.207 -1.330 -0.008 -0.003 -0.003
H25 3.171 -1.128 0.484 0.005 -0.003 -0.007
H26 1.569 0.990 -0.174 -0.028 -0.014 0.034
H27 0.738 -2.286 1.394 0.005 0.018 -0.009
H28 -0.867 -2.525 3.283 0.001 0.010 -0.003
H29 -1.891 1.605 2.948 0.000 -0.015 0.007
H30 -0.280 2.134 0.887 -0.471 -4.261 2.215

# COC(=O)/C=C/C=C/c1ccncc1

atom x y z Fx Fy Fz
C1 -5.263 -1.359 2.273 4.018 -3.745 -3.050
O2 -4.150 -0.522 1.942 0.076 -0.052 -0.046
C3 -3.160 -1.152 1.287 0.007 0.034 -0.008
O4 -3.192 -2.324 0.996 0.004 0.020 0.005
C5 -2.056 -0.222 0.983 -0.016 -0.047 0.002
C6 -0.971 -0.657 0.326 0.035 0.004 -0.024
C7 0.154 0.183 -0.014 -0.028 -0.006 0.019
C8 1.224 -0.286 -0.680 0.024 -0.045 -0.024
C9 2.403 0.483 -1.071 -0.014 0.001 0.002
C10 2.624 1.810 -0.690 -0.002 0.025 0.013
C11 3.772 2.456 -1.118 -0.002 -0.016 -0.007
N12 4.709 1.890 -1.888 0.007 -0.003 -0.002
C13 4.498 0.623 -2.247 -0.010 -0.009 0.000
C14 3.380 -0.111 -1.868 0.023 0.006 -0.006
H15 -5.877 -0.797 2.738 -4.213 3.882 3.200
H16 -5.715 -1.759 1.370 0.067 -0.068 -0.033
H17 -4.939 -2.183 2.903 0.044 -0.048 -0.066
H18 -2.161 0.803 1.308 -0.002 0.025 0.006
H19 -0.936 -1.700 0.031 -0.006 0.001 0.006
H20 0.103 1.223 0.285 0.000 0.006 0.004
H21 1.226 -1.332 -0.972 -0.001 0.032 0.006
H22 1.922 2.339 -0.062 0.002 -0.004 -0.005
H23 3.956 3.483 -0.829 -0.004 0.005 0.003
H24 5.260 0.171 -2.868 -0.005 0.004 0.006
H25 3.271 -1.137 -2.195 -0.002 -0.002 0.000

# C[S@](=O)n1cccc1

atom x y z Fx Fy Fz
C1 1.038 -1.005 -1.849 0.469 2.324 -0.583
S2 1.336 -1.231 -0.096 0.039 0.100 -0.007
O3 0.833 -2.570 0.214 -0.017 -0.006 -0.027
N4 0.201 -0.090 0.448 0.006 0.003 0.034
C5 -1.169 -0.137 0.296 -0.019 -0.018 -0.020
C6 -1.690 0.982 0.887 0.018 -0.013 -0.002
C7 -0.603 1.739 1.417 0.007 -0.013 -0.010
C8 0.547 1.054 1.140 0.042 0.005 0.014
H9 1.263 0.133 -2.141 -0.511 -2.565 0.654
H10 1.715 -1.679 -2.368 0.034 0.072 -0.030
H11 0.005 -1.272 -2.060 -0.011 0.089 -0.026
H12 -1.639 -0.979 -0.179 -0.004 0.007 0.006
H13 -2.735 1.225 0.950 -0.023 0.008 -0.003
H14 -0.664 2.671 1.949 -0.004 0.016 0.009
H15 1.579 1.264 1.366 -0.026 -0.008 -0.006